## Isomers (calculated, gas phase, 298.15 K)

### C7H12N2O2 (±0.2 kcal/mol)

isomer: relative enthalpy (kcal/mol)
CN(C)[C@@H]1C(=O)N[C@H]1[C@@H]1CO1: 0.0
CN(C)[C@@H]1C(=O)N[C@H]1[C@H]1CO1: 0.0
CN(C)[C@@H]1C(=O)N[C@@H]1[C@H]1CO1: 0.3
CN(C)[C@@H]1C(=O)N[C@@H]1[C@@H]1CO1: 0.5

### C7H9N3O2 (±0.5 kcal/mol)

CC(=O)Oc1ncc(CN)cn1: 0.0
N#Cc1coc(CNCCO)n1: 30.2
CN(C)c1cccc([N+](=O)[O-])n1: 69.7
CC(C)c1cnc([N+](=O)[O-])cn1: 69.9
O/N=C/Cc1ccnc(NO)c1: 73.0

### C9H10O3 (±0.2 kcal/mol)

C=C(CO/C=C\O)c1ccco1: 0.0
C=C(CO/C=C/O)c1ccco1: 5.4